## Computed isomers (isolated molecules, 298.15 K)

### C8H13NO2Si (±0.5 kcal/mol)

isomer: relative enthalpy (kcal/mol)
C[Si](C)(C)c1ccc(C(=O)O)[nH]1: 0.0
C[Si](C)(C)c1ccc(C(N)=O)o1: 13.9
C[Si](C)(C)C(=O)CC(=O)CC#N: 34.2
CC(=O)c1cc([Si](C)(C)C)on1: 47.1
C[Si](C)(C)c1cc([C@@H]2CO2)no1: 77.0

### C13H23FN2O (±0.7 kcal/mol)

C[C@@H](C(C)(C)C)C(C)(C)c1coc(NCF)n1: 0.0
F[C@@H]1CC[C@@H](NC[C@@H]2NC[C@@H]3CC[C@@H]3CO2)C1: 26.2

### C4HFN6OS2 (±0.2 kcal/mol)

Fc1nc(/N=C(\S)c2nnon2)ns1: 0.0
Fc1nc(/N=C(/S)c2nnon2)ns1: 2.7

### C11H10ClN (±0.2 kcal/mol)

N#CC/C=C/c1cccc(CCl)c1: 0.0
N#CC/C=C\c1cccc(CCl)c1: 1.7

### C9H14N2O2S (±0.6 kcal/mol)

Cc1cccc(S(=O)(=O)NCCN)c1: 0.0
CCc1cccc(S(=O)(=O)NCN)c1: 0.4
CNc1ccc(S(C)(=O)=O)cc1CN: 1.4
CC(C)(C)c1cnc(S(C)(=O)=O)cn1: 7.3
CC(C)(C)c1cnc(S(C)(=O)=O)nc1: 8.3
CN1CSCC[C@@H]1[C@@H](O)c1ccno1: 40.1

### C8H13NO (±0.2 kcal/mol)

C/N=C(\CC1CC1)[C@@H]1CO1: 0.0
C/N=C(/CC1CC1)[C@@H]1CO1: 0.4